## Electron affinities of radicals (computed, isolated molecules, 298.15 K, from a machine-learned potential, ±2 kJ/mol)

radical: anion | electron affinity (kJ/mol)
- NCN([CH]C(N)=O)C=O: NCN(C=O)[CH-]C(N)=O | 162
- CN([CH]S(C)=O)C=O: CN(C=O)[CH-]S(C)=O | 199
- [CH2]S(=O)CN(C)C=O: [CH2-]S(=O)CN(C)C=O | 207
- CN([CH]S(C)(=O)=O)C=O: CN(C=O)[CH-]S(C)(=O)=O | 229
- [CH2]S(=O)(=O)CN(C)C=O: [CH2-]S(=O)(=O)CN(C)C=O | 250
- [O]CN(C=O)CC(F)F: O=CN(C[O-])CC(F)F | 288
- [O]CN(C=O)CBr: O=CN(C[O-])CBr | 293
- [NH]C(=O)CN(C=O)CN: [NH-]C(=O)CN(C=O)CN | 328